A relaxed molecule, computed positions (Å). Atoms in the order of the SMILES, hydrogens last

C=CC/C=N/C(=O)COc1ccccc1

28
C=CC/C=N/C(=O)COc1ccccc1
C -0.382 -2.260 2.693
C -0.496 -2.050 1.384
C -1.806 -1.861 0.672
C -1.853 -0.501 0.055
N -1.938 -0.329 -1.202
C -1.966 0.984 -1.685
O -2.860 1.768 -1.467
C -0.827 1.323 -2.635
O 0.343 0.570 -2.413
C 0.994 0.766 -1.232
C 0.662 1.748 -0.303
C 1.394 1.841 0.881
C 2.444 0.974 1.141
C 2.771 0.000 0.199
C 2.053 -0.108 -0.981
H -1.255 -2.324 3.331
H 0.585 -2.377 3.160
H 0.397 -1.979 0.771
H -1.939 -2.602 -0.116
H -2.624 -1.955 1.389
H -1.762 0.349 0.735
H -0.646 2.396 -2.584
H -1.152 1.072 -3.643
H -0.150 2.439 -0.478
H 1.130 2.604 1.600
H 3.003 1.054 2.062
H 3.590 -0.682 0.385
H 2.289 -0.859 -1.721

Double bonds: C1=C2, C4=N5, C6=O7
Aromatic bonds: C10:C11, C10:C15, C11:C12, C12:C13, C13:C14, C14:C15

Angles: C1–C2–C3 124°, C2–C3–C4 110°, C3–C4–N5 122°, C4–N5–C6 118°, N5–C6–O7 124°, N5–C6–C8 114°, O7–C6–C8 121°, C6–C8–O9 114°, C8–O9–C10 117°, O9–C10–C11 124°, O9–C10–C15 115°, C11–C10–C15 120°, C10–C11–C12 119°, C11–C12–C13 121°, C12–C13–C14 119°, C13–C14–C15 121°, C10–C15–C14 120°